Geometry, computed (isolated molecules, Å, at the energy minimum)

29
C14H11NO3
C 0.4466 -0.3423 0.0638
C -1.5775 1.8692 2.3590
H -1.9782 2.8693 2.4022
C 0.0889 0.0407 -1.2261
O -0.5823 0.7923 -3.8097
C -0.8553 1.4192 1.2639
H 1.8672 -1.4583 1.2310
H 0.6750 -0.0257 -5.7876
H 1.1459 -1.5148 -4.9364
C -1.7731 1.0041 3.4238
H -0.7774 0.6632 -1.4023
C -0.5527 -0.7216 2.3240
C 1.1422 -0.4260 -4.8941
H 3.1616 -2.2329 -0.7131
C 1.5615 -1.1712 0.2340
C 0.3756 0.0561 -3.6897
C 1.9294 -1.2155 -2.1455
C 0.8213 -0.3903 -2.3318
O -2.6953 0.6882 5.5115
H 2.1792 -0.0943 -4.8429
O -2.9567 2.6189 4.5641
H -1.4597 -0.9316 4.2719
C 2.2967 -1.6024 -0.8610
C -0.3316 0.1230 1.2317
H 2.5090 -1.5551 -2.9915
H -0.1752 -1.7343 2.3025
C -1.2743 -0.2887 3.4263
H -0.6779 2.0881 0.4338
N -2.5331 1.4728 4.5882

Structure: CC(=O)c1cccc(-c2ccc([N+](=O)[O-])cc2)c1

24
C11H12O
H 0.6839 0.4373 -3.3639
H 4.1610 -1.8259 1.0475
H -4.0762 -0.0438 1.1563
H -2.4566 -0.7641 1.5812
H -0.2032 -0.2203 1.4471
H -3.0164 1.3101 -0.6298
C 0.4869 0.2948 -2.3109
H 3.4344 -2.1700 -0.5388
O 1.9586 -1.1659 1.9804
C -3.0063 0.0864 1.2063
H -1.5629 1.5241 2.0808
H -3.1782 2.2538 1.6567
C 1.2000 -0.4356 -0.1314
C -1.0261 0.4871 -0.4239
C -0.0388 -0.0646 0.3890
C 1.4637 -0.2541 -1.4896
C -0.7444 0.6608 -1.7816
H 2.4189 -0.5360 -1.9075
H 4.0572 -0.5612 -0.1986
C -2.3496 0.8884 0.1095
C 2.2126 -1.0194 0.8013
C 3.5550 -1.4212 0.2438
H -1.5007 1.0875 -2.4277
C -2.4727 1.4518 1.5038

Structure: CC(=O)c1cccc(C2CC2)c1

23
C10H10O3
O 0.3203 1.8166 3.2818
C -0.7250 -1.0277 -2.0314
C -0.3651 0.3140 0.0646
C 0.2673 -0.7244 2.1462
H 0.4693 -2.8561 2.0975
C 0.0188 1.7503 2.1072
H -0.2057 3.8547 1.9652
C -0.3984 -0.9329 -0.5591
H -1.5634 -0.3804 -2.2773
H 0.3614 3.0896 0.4624
H -0.1062 -3.0388 -0.2993
C -0.3084 2.9911 1.3167
H -0.5916 1.1954 -0.5203
C -0.0326 0.4258 1.4126
O 0.6652 0.5820 -3.1623
H 2.0566 -1.1697 -3.5818
O 1.3058 -1.5658 -3.1213
C 0.2367 -1.9655 1.5315
H -0.9665 -2.0533 -2.2994
H 0.5206 -0.6184 3.1910
C 0.4587 -0.5572 -2.8369
C -0.0911 -2.0693 0.1811
H -1.3266 2.9401 0.9313

Structure: CC(=O)c1cccc(CC(=O)O)c1

17
C8H7ClO
C -1.3463 -0.4761 1.3907
O 2.0367 0.6738 -1.7471
Cl -2.9808 -0.9545 1.7002
C 1.2655 0.2944 0.8962
H -0.4726 -0.8439 -2.7251
C -0.0735 0.1701 -2.7110
H -1.6401 -0.4220 -0.7226
H 2.2782 0.5986 0.6777
C 0.3817 0.1129 -0.1685
H 1.5200 0.2308 3.0232
H -0.8203 -0.4674 3.4648
C -0.4745 -0.3005 2.4557
C 0.8829 0.3473 -1.5605
C 0.8370 0.0885 2.1983
H 0.4558 0.3670 -3.6370
C -0.9341 -0.2744 0.0805
H -0.9156 0.8554 -2.6156

Structure: CC(=O)c1cccc(Cl)c1

25
C10H13NO
H -1.3690 0.9489 -0.2685
C -2.0667 -0.7575 3.3948
H -1.1592 0.6881 -2.7535
H 2.7885 0.5615 -2.3958
H 0.3063 -1.5704 2.7371
C 1.7957 0.4526 -2.8282
N 0.7797 0.9207 -1.9088
H -3.0452 -0.5216 3.7993
H 2.3556 -1.8230 1.3804
C 0.6383 0.2440 -0.7061
C -0.4183 1.4612 -2.5184
H -0.8844 2.1932 -1.8627
C 1.6703 -0.5718 -0.2038
C -1.9259 -0.0932 2.0479
O -2.8302 0.5767 1.5890
C 0.3904 -1.0666 1.7862
H -0.1401 1.9700 -3.4370
C 1.5426 -1.2070 1.0222
C -0.6477 -0.2780 1.2936
C -0.5270 0.3617 0.0621
H -1.2914 -0.4062 4.0754
H 2.5787 -0.7128 -0.7678
H 1.7610 1.0640 -3.7252
H -1.9578 -1.8376 3.3018
H 1.6558 -0.5969 -3.1141

Structure: CC(=O)c1cccc(N(C)C)c1

19
C8H9NO
H 3.1667 1.1357 1.2803
C -1.1791 -0.4017 0.2963
C 1.0624 0.4404 -0.0244
C -1.4671 -0.8370 -2.6163
H -2.3014 -0.1745 -2.3874
H -1.3479 -0.9192 -3.6915
N 2.3522 1.2408 1.8611
C 1.1972 0.6564 1.3438
C -1.0454 -0.1880 1.6641
C -0.1881 -0.2979 -2.0277
C 0.1270 0.3365 2.1863
H 1.8682 0.6770 -0.7063
H -2.0972 -0.8112 -0.0969
C -0.1160 -0.0859 -0.5491
H -1.6991 -1.8152 -2.1959
H 2.5469 1.0091 2.8203
H -1.8611 -0.4312 2.3300
H 0.2182 0.5061 3.2513
O 0.7633 -0.0401 -2.7381

Structure: CC(=O)c1cccc(N)c1